Calculated electron affinities of radicals (gas phase, 298.15 K, machine-learned potential, ±0.5 kcal/mol)

| radical | anion | electron affinity (kcal/mol) |
| --- | --- | --- |
| O=C([C](F)F)C1CO1 | O=C([C-](F)F)C1CO1 | 48.0 |
| O=C([C]1CO1)C(F)F | O=C([C-]1CO1)C(F)F | 46.8 |
| O=C([C]1CCC1)C1CO1 | O=C([C-]1CCC1)C1CO1 | 37.6 |
| O=C([C]1CO1)C1CCC1 | O=C([C-]1CO1)C1CCC1 | 35.3 |
| O=C([C]1CO1)C(F)(F)F | O=C([C-]1CO1)C(F)(F)F | 52.7 |